## Geometry, calculated (isolated molecules, Å, at the energy minimum)

### CC[C@H]1C=C[C@@H](S(C)(=O)=O)C=C1, C9H14O2S

Rotational constants (GHz): 1.586, 0.544, 0.531

26
CC[C@H]1C=C[C@@H](S(C)(=O)=O)C=C1 C9H14O2S
H -1.6575 1.4599 0.5922
H -2.2337 0.1078 -0.4388
C 1.5533 0.4441 0.7018
C 1.7359 -0.3082 -0.5816
C 0.3817 1.3490 -1.9892
H -0.4315 0.6370 -2.1300
C -0.2633 -1.0376 1.5148
H -0.8229 -2.5935 0.0580
C 1.7090 0.6305 -1.8006
H -0.1327 -1.7312 2.3545
C 0.7460 -1.4252 -0.7186
H -3.3588 0.9186 0.6897
H 0.1425 1.9622 -1.1202
H 2.7382 -0.7544 -0.5646
O -1.9904 0.1846 3.0595
H 1.9421 0.0437 -2.6917
C 0.6674 0.1255 1.6461
H 0.4128 2.0000 -2.8611
S -1.9675 -0.5307 1.8156
C -2.3301 0.6106 0.5186
H 0.5968 0.7019 2.5588
O -2.7981 -1.6877 1.6394
H 2.2083 1.2933 0.8627
H 0.7865 -1.9982 -1.6383
H 2.5129 1.3612 -1.6893
C -0.1469 -1.7632 0.2123

### CC[C@H]1C=C[C@H](S(C)(=O)=O)C=C1, C9H14O2S

Rotational constants (GHz): 1.966, 0.475, 0.458

26
CC[C@H]1C=C[C@H](S(C)(=O)=O)C=C1 C9H14O2S
C -0.4979 0.9569 0.8966
C 0.8044 1.0024 0.6135
S 2.2940 0.8494 -1.6519
H 0.4887 2.3483 -1.8831
C 1.4646 0.0090 -0.2878
H -2.8943 -1.4918 1.1288
O 3.1329 1.8666 -1.0854
H 1.4744 2.1580 -3.3625
H -1.7631 -2.0353 3.2809
C 0.9879 1.6412 -2.5389
H -0.4858 -0.8750 2.9221
H 0.3013 0.8866 -2.9110
C -1.2139 -1.5512 2.4754
H -0.9163 1.7035 1.5625
H -1.3703 -1.8721 -0.9118
C -2.1603 -0.8012 1.5496
H 1.4359 1.7772 1.0267
H 0.9813 -1.7974 -1.4527
C -0.7556 -1.0748 -0.5089
H -2.2230 0.4133 -0.1971
C 0.5437 -1.0479 -0.8074
O 2.8638 -0.1596 -2.4984
H -2.7214 -0.0547 2.1158
H 2.3337 -0.4431 0.2047
H -0.6628 -2.3191 1.9333
C -1.4420 -0.0890 0.3869

### O=C(O[C@@H]1C[C@@H]2CCCC[C@@H]2N1)[C@H]1CCCc2n[nH]nc21, C15H22N4O2

Rotational constants (GHz): 0.515, 0.254, 0.207

43
O=C(O[C@@H]1C[C@@H]2CCCC[C@@H]2N1)[C@H]1CCCc2n[nH]nc21 C15H22N4O2
H 0.1017 3.2337 0.0221
C 2.5151 -2.7623 2.4306
C -1.9080 0.0962 -2.4767
H -0.8090 1.2786 -3.9211
H -2.2770 3.4051 -0.5282
H -1.5810 -0.8561 -2.8991
H -3.5516 1.4193 -0.4957
H 1.3236 -1.7932 -2.7761
H 0.8701 -1.4135 2.7559
C -1.7055 2.5063 -0.8007
H -2.7826 2.0597 1.6889
C -2.4850 1.2805 -0.3099
H 0.0435 0.9915 -2.4037
C 1.7899 -3.5213 1.3146
C -0.9340 1.2113 -2.8390
H -0.4706 2.4044 2.0897
C -2.1641 1.3145 1.1869
H -2.3768 2.8041 -2.8024
H 3.2806 -0.1669 1.3775
N 1.4880 -1.8429 -1.7873
C -1.4406 2.5427 -2.2998
H 3.5802 -2.6987 2.1940
H 0.7845 -3.7916 1.6454
C -0.7108 1.7767 1.2341
H 2.3073 -4.4471 1.0661
C 2.2307 -0.4617 1.3841
N 1.7707 -0.7615 -1.0787
C 1.9098 -1.2483 0.1544
H -1.0395 -0.2961 -0.5646
C -2.0184 -0.0235 -0.9625
H -2.2977 0.3581 1.6887
N 1.4353 -2.9946 -1.1317
N -0.4726 2.4084 -0.0218
C 1.4324 0.8242 1.4476
H 2.3764 -0.8802 3.4944
C 1.7048 -2.6322 0.1228
O 1.9158 1.9228 1.5682
O 0.1196 0.5818 1.3691
C 1.9504 -1.3521 2.6092
H -2.8902 0.3135 -2.9101
H -2.7101 -0.8215 -0.6834
H 2.4269 -3.3131 3.3666
H -0.7322 3.3450 -2.5183

### O/N=C/COc1nnn[nH]1, C3H5N5O2

Rotational constants (GHz): 3.680, 0.643, 0.600

15
O/N=C/COc1nnn[nH]1 C3H5N5O2
C 0.3505 0.5805 -1.3725
C -0.4589 -0.5858 1.2721
O 1.6641 1.9109 -2.5253
N 1.2153 0.6119 -2.3076
O 0.1676 -1.1904 0.2772
H 0.4137 -1.5792 2.9426
H 2.2901 1.8024 -3.2448
N -1.3634 0.3586 1.2220
N -1.6802 0.6134 2.5291
H 0.1470 -1.5011 -1.7183
H -1.3244 -0.7140 -1.0721
H 0.0396 1.4737 -0.8407
C -0.2370 -0.7472 -1.0404
N -1.0069 -0.1285 3.3292
N -0.2171 -0.9051 2.5496

### C=C/C=C(/Cl)C(=O)[C@@H]1CO1, C7H7ClO2

Rotational constants (GHz): 1.681, 0.750, 0.541

17
C=C/C=C(/Cl)C(=O)[C@@H]1CO1 C7H7ClO2
C 0.1058 -0.6935 -0.4243
H 1.0293 -2.3198 -2.3697
H 1.3888 -3.8049 -1.3263
H -1.4290 1.6308 -0.4681
O -0.4642 -0.2236 -1.3837
C 0.8231 -2.8950 -1.4760
C -0.9252 2.1008 0.3618
C -1.2938 3.3152 0.7926
H 0.6440 1.8903 1.8331
H -2.1102 3.8487 0.3301
C 0.3081 -2.1781 -0.2996
O -0.5476 -2.9589 -1.1188
H -0.7819 3.7983 1.6146
C 0.1689 1.3927 0.9954
C 0.6332 0.1723 0.6681
H 0.4993 -2.5794 0.6856
Cl 1.9511 -0.4959 1.5852